Computed conformers (gas phase, atoms numbered as in the SMILES, hydrogens last, from a machine-learned potential, ±0.004 eV)

COc1ccc([C@H]2C(=O)N[C@@H]2S)cc1

| conformer | shape | ΔE (eV) |
| --- | --- | --- |
| 1 | C1-O2-C3-C4 -179°; C5-C6-C7-C8 -158°; N10-C11-S12-H23 -57° | 0.000 |
| 2 | C1-O2-C3-C4 -1°; C5-C6-C7-C8 -29°; N10-C11-S12-H23 -57° | 0.006 |
| 3 | C1-O2-C3-C4 -1°; C5-C6-C7-C8 -154°; N10-C11-S12-H23 -57° | 0.013 |
| 4 | C1-O2-C3-C4 0°; C5-C6-C7-C8 17°; N10-C11-S12-H23 87° | 0.027 |
| 5 | C1-O2-C3-C4 178°; C5-C6-C7-C8 -47°; N10-C11-S12-H23 85° | 0.036 |

CC#CC[C@H](CCl)OC(C)=O

| conformer | shape | ΔE (eV) |
| --- | --- | --- |
| 1 | C3-C4-C5-C6 -62°; C4-C5-C6-Cl7 -61°; C4-C5-O8-C9 -160°; C5-O8-C9-C10 -180° | 0.000 |
| 2 | C3-C4-C5-C6 -61°; C4-C5-C6-Cl7 -58°; C4-C5-O8-C9 -82°; C5-O8-C9-C10 179° | 0.025 |
| 3 | C3-C4-C5-C6 54°; C4-C5-C6-Cl7 65°; C4-C5-O8-C9 -155°; C5-O8-C9-C10 178° | 0.032 |
| 4 | C3-C4-C5-C6 56°; C4-C5-C6-Cl7 172°; C4-C5-O8-C9 -81°; C5-O8-C9-C10 -179° | 0.034 |
| 5 | C3-C4-C5-C6 -176°; C4-C5-C6-Cl7 68°; C4-C5-O8-C9 -154°; C5-O8-C9-C10 177° | 0.044 |

CCC[C@H](C(=O)O)c1ccc(C#N)cc1

| conformer | shape | ΔE (eV) |
| --- | --- | --- |
| 1 | C1-C2-C3-C4 -180°; C2-C3-C4-C5 -66°; C3-C4-C5-O6 -36°; C4-C5-O7-H24 177°; C3-C4-C8-C9 65° | 0.000 |
| 2 | C1-C2-C3-C4 177°; C2-C3-C4-C5 -177°; C3-C4-C5-O6 -35°; C4-C5-O7-H24 177°; C3-C4-C8-C9 -112° | 0.009 |
| 3 | C1-C2-C3-C4 62°; C2-C3-C4-C5 178°; C3-C4-C5-O6 -35°; C4-C5-O7-H24 177°; C3-C4-C8-C9 62° | 0.021 |
| 4 | C1-C2-C3-C4 -64°; C2-C3-C4-C5 -62°; C3-C4-C5-O6 -41°; C4-C5-O7-H24 178°; C3-C4-C8-C9 64° | 0.023 |

NC(=O)[C@H]1CO[C@H](C=O)C1

| conformer | shape | ΔE (eV) |
| --- | --- | --- |
| 1 | H11-N1-C2-O3 -176°; N1-C2-C4-C5 -42°; O6-C7-C8-O9 -148°; hydrogen bond N1-H···O6 2.14 Å | 0.000 |
| 2 | H11-N1-C2-O3 -174°; N1-C2-C4-C5 123°; O6-C7-C8-O9 -150° | 0.009 |
| 3 | H11-N1-C2-O3 -176°; N1-C2-C4-C5 78°; O6-C7-C8-O9 -143° | 0.058 |
| 4 | H11-N1-C2-O3 8°; N1-C2-C4-C5 75°; O6-C7-C8-O9 -13° | 0.098 |

NC(=O)[C@H]1CO[C@@H](C=O)C1

| conformer | shape | ΔE (eV) |
| --- | --- | --- |
| 1 | H11-N1-C2-O3 -4°; N1-C2-C4-C5 -78°; O6-C7-C8-O9 112°; hydrogen bond N1-H···O9 2.06 Å | 0.000 |
| 2 | H11-N1-C2-O3 -179°; N1-C2-C4-C5 88°; O6-C7-C8-O9 -175° | 0.027 |
| 3 | H11-N1-C2-O3 -7°; N1-C2-C4-C5 -124°; O6-C7-C8-O9 135°; hydrogen bond N1-H···O9 2.20 Å | 0.028 |
| 4 | H11-N1-C2-O3 -176°; N1-C2-C4-C5 -41°; O6-C7-C8-O9 -150°; hydrogen bond N1-H···O6 2.18 Å | 0.036 |
| 5 | H11-N1-C2-O3 -176°; N1-C2-C4-C5 117°; O6-C7-C8-O9 -145° | 0.038 |

C=C(C)COC(=O)/C=C/Br

| conformer | shape | ΔE (eV) |
| --- | --- | --- |
| 1 | C1-C2-C4-O5 -122°; C2-C4-O5-C6 -177°; C4-O5-C6-O7 1°; O5-C6-C8-C9 179° | 0.000 |
| 2 | C1-C2-C4-O5 0°; C2-C4-O5-C6 179°; C4-O5-C6-O7 0°; O5-C6-C8-C9 -180° | 0.011 |
| 3 | C1-C2-C4-O5 117°; C2-C4-O5-C6 -88°; C4-O5-C6-O7 -2°; O5-C6-C8-C9 -180° | 0.012 |
| 4 | C1-C2-C4-O5 -121°; C2-C4-O5-C6 -177°; C4-O5-C6-O7 1°; O5-C6-C8-C9 1° | 0.016 |
| 5 | C1-C2-C4-O5 0°; C2-C4-O5-C6 -179°; C4-O5-C6-O7 0°; O5-C6-C8-C9 1° | 0.030 |